Calculated geometry and vibrations (gas phase, Å, at the energy minimum):

O=C(c1cnn[nH]1)[C@@H]1CN[C@@H]2CCC[C@H]21, C10H14N4O

Harmonic vibrations (cm^-1): 49, 93, 104, 113, 142, 173, 202, 261, 287, 325, 369, 401, 490, 523, 592, 606, 639, 646, 702, 703, 758, 772, 866, 886, 888, 905, 923, 941, 967, 975, 988, 992, 1010, 1030, 1052, 1063, 1111, 1126, 1140, 1153, 1162, 1180, 1188, 1203, 1212, 1238, 1255, 1266, 1274, 1286, 1317, 1324, 1331, 1341, 1347, 1382, 1396, 1417, 1424, 1434, 1479, 1494, 1508, 1522, 1526, 1599, 1737, 2929, 3022, 3026, 3057, 3058, 3076, 3094, 3103, 3107, 3118, 3131, 3288, 3306, 3529
Zero-point energy: 644 kJ/mol
Entropy at 298.15 K (vibrations below 60 cm^-1 counted as 60): 454.5 J/(mol K)
Rotational constants (GHz): 1.041, 0.441, 0.397

29
O=C(c1cnn[nH]1)[C@@H]1CN[C@@H]2CCC[C@H]21
C -1.2524 0.1069 1.0183
H -0.4388 3.1965 1.5549
C -0.6568 2.2074 1.9517
N -0.0256 -0.1931 -3.6763
H 3.0722 -0.8523 -3.3530
H 1.5146 1.8430 1.6857
C -1.7841 1.5199 1.1167
H -1.3464 -0.3709 2.0078
N 1.1777 -0.3349 -4.1806
C 0.7607 -1.0752 0.4853
H -0.4482 -2.5082 -0.7218
H -0.7806 -0.4045 -1.7755
C 0.2183 0.3394 0.7519
C 0.6026 1.2828 1.8769
H -0.9703 2.3416 2.9850
H -1.8532 1.9564 0.1195
C 1.7752 -1.0908 -0.6380
N -1.5873 -0.8448 -0.0359
C 2.0257 -0.6791 -3.1847
H -2.7585 1.6009 1.5940
N 0.0514 -0.4423 -2.3722
H -0.7720 -2.5197 1.0146
C -0.5407 -1.8770 0.1613
O 2.9442 -1.3516 -0.4398
H 0.2667 0.9109 -0.1806
C 1.3199 -0.7561 -2.0029
H 1.2596 -1.4904 1.3588
H 0.7358 0.7332 2.8094
H -2.5098 -1.2478 0.0694

O=C(c1cnn[nH]1)[C@@H]1CN[C@H]2CCC[C@@H]21, C10H14N4O

Harmonic vibrations (cm^-1): 33, 43, 59, 104, 131, 138, 185, 202, 279, 305, 347, 396, 490, 516, 591, 594, 636, 660, 676, 724, 738, 765, 817, 846, 868, 872, 904, 917, 948, 969, 983, 995, 1009, 1017, 1060, 1068, 1091, 1109, 1125, 1153, 1160, 1172, 1177, 1201, 1219, 1224, 1252, 1268, 1272, 1303, 1313, 1316, 1328, 1343, 1358, 1377, 1390, 1420, 1431, 1441, 1456, 1493, 1504, 1515, 1522, 1591, 1727, 2946, 3029, 3047, 3050, 3058, 3072, 3081, 3097, 3100, 3111, 3125, 3277, 3546, 3645
Zero-point energy: 642 kJ/mol
Entropy at 298.15 K (vibrations below 60 cm^-1 counted as 60): 470.6 J/(mol K)
Rotational constants (GHz): 1.188, 0.406, 0.350

29
O=C(c1cnn[nH]1)[C@@H]1CN[C@H]2CCC[C@@H]21
H -0.6566 -2.1014 0.8094
N -0.7847 2.3527 0.9482
C -0.1226 -1.8897 -2.5617
H -0.0679 2.7852 -1.0323
H -1.3598 0.7584 3.1116
H -0.2678 3.1851 1.1946
N 0.5571 -2.8364 -3.2568
H 2.8083 -0.8135 -2.6927
C -0.8533 2.2172 -0.5313
H -0.7880 -1.5335 3.1196
C -0.3270 0.5872 2.8067
C 0.6514 0.3854 -1.4733
C -0.1242 1.1444 1.4109
N 1.9253 -1.2947 -2.7367
H 0.8985 -1.2963 0.6515
H 0.9543 1.1520 1.1882
C -0.7681 0.0810 0.5524
C 0.7490 -0.8805 -2.2162
H -1.1725 -1.9908 -2.3556
N 1.8078 -2.4638 -3.3592
C -0.6807 0.7088 -0.8510
H -1.8194 2.5719 -0.8863
H 0.3270 1.0248 3.5585
H -1.4684 0.3405 -1.5078
H -1.8281 0.0627 0.8234
O 1.6438 1.0812 -1.3517
C -0.1099 -1.1933 1.0558
C -0.0491 -0.9320 2.5939
H 0.9258 -1.2126 2.9880

O=C(c1cnnc(NC(=O)c2cnno2)n1)c1ncncn1, C10H5N9O3

Harmonic vibrations (cm^-1): 14, 22, 29, 38, 51, 78, 80, 126, 132, 176, 197, 214, 241, 287, 302, 338, 341, 361, 424, 444, 481, 559, 603, 611, 622, 650, 658, 682, 686, 696, 751, 770, 780, 814, 848, 857, 870, 931, 940, 972, 977, 1007, 1018, 1029, 1044, 1054, 1093, 1102, 1149, 1155, 1179, 1188, 1267, 1272, 1276, 1350, 1362, 1367, 1424, 1435, 1467, 1483, 1552, 1569, 1594, 1602, 1606, 1626, 1777, 1784, 3200, 3203, 3230, 3311, 3590
Zero-point energy: 449 kJ/mol
Entropy at 298.15 K (vibrations below 60 cm^-1 counted as 60): 574.3 J/(mol K)
Rotational constants (GHz): 0.452, 0.175, 0.131

27
O=C(c1cnnc(NC(=O)c2cnno2)n1)c1ncncn1
H -4.9949 0.6268 -0.2337
C 1.9228 -2.3697 -1.8769
N 2.5795 -4.1204 -3.0096
C 0.1737 2.1728 1.0078
C -1.2461 2.5129 1.3509
N -3.2921 1.5756 0.4398
H 2.9779 -0.3506 -0.9330
N 2.6986 1.5827 0.3544
N 3.6100 -3.4347 -2.8333
C -2.2451 1.3868 1.2336
H -2.7744 -1.5301 2.4711
N 1.9918 -0.2841 -0.7278
C -2.9183 -0.6383 1.8768
O -1.5639 3.6180 1.7129
H 0.4977 -3.9444 -2.4743
N 0.3670 1.0740 0.2950
C 1.1820 -1.3251 -1.1220
O 0.0006 -1.4432 -0.9119
C 1.2328 2.9915 1.3897
N -4.0014 -0.5887 1.1043
N -1.9925 0.3134 1.9768
O 3.2344 -2.2570 -2.0869
C -4.1303 0.5393 0.4099
N 2.4836 2.6832 1.0547
H 1.0827 3.8936 1.9621
C 1.6422 0.8349 0.0083
C 1.4816 -3.5194 -2.4390

O=C(c1cnncn1)[C@@H]([C@@H](CO)c1cnncn1)C(F)(F)F, C11H9F3N6O2

Harmonic vibrations (cm^-1): 27, 36, 46, 63, 70, 90, 113, 128, 146, 158, 169, 198, 213, 245, 267, 288, 324, 341, 356, 369, 403, 441, 484, 512, 539, 555, 597, 606, 646, 651, 679, 697, 725, 759, 804, 816, 836, 868, 919, 930, 941, 969, 981, 985, 987, 1004, 1030, 1058, 1070, 1076, 1092, 1106, 1137, 1140, 1166, 1205, 1226, 1237, 1249, 1263, 1290, 1305, 1319, 1334, 1337, 1350, 1386, 1412, 1433, 1439, 1469, 1477, 1518, 1565, 1567, 1601, 1604, 1766, 3049, 3079, 3089, 3105, 3194, 3207, 3210, 3224, 3738
Zero-point energy: 563 kJ/mol
Entropy at 298.15 K (vibrations below 60 cm^-1 counted as 60): 586.2 J/(mol K)
Rotational constants (GHz): 0.370, 0.252, 0.206

31
O=C(c1cnncn1)[C@@H]([C@@H](CO)c1cnncn1)C(F)(F)F
C 0.5799 -1.1162 0.7014
H -2.2718 -2.7150 -1.4381
N -1.7326 -0.4718 -3.7200
H -0.7143 1.2813 -3.4658
C 1.4459 1.3210 0.4927
C -0.9293 -1.0392 0.3675
H -0.5660 0.5280 2.6507
F 0.9124 -2.9305 -0.7999
C 1.4465 -0.0943 -0.0196
C 1.0581 2.8823 2.0567
H -2.7248 -0.0615 1.0064
N 2.0245 3.5957 0.1135
N -0.7668 0.2585 -1.6662
C -1.0575 0.3867 -2.9659
N 1.5545 3.8749 1.3322
F 2.4011 -2.6178 0.7335
N -2.1721 -1.5931 -3.1478
H 0.6880 3.1516 3.0355
N 0.9654 1.5936 1.6952
H -1.3610 -1.9846 0.6980
H -1.3933 1.0495 0.7042
C -1.9088 -1.7893 -1.8635
C -1.6528 0.0825 1.1382
F 0.4638 -3.3917 1.2505
C -1.1980 -0.8599 -1.0993
H 2.3757 2.1283 -1.2853
C 1.1028 -2.5216 0.4551
H 0.6758 -0.9548 1.7762
O -1.3894 0.0434 2.5177
O 2.1598 -0.3742 -0.9522
C 1.9841 2.3383 -0.3015

O=C(c1cnncn1)[C@@H]([C@H](CO)c1cnncn1)C(F)(F)F, C11H9F3N6O2

Harmonic vibrations (cm^-1): 20, 32, 39, 49, 62, 71, 99, 120, 147, 151, 165, 183, 200, 231, 256, 270, 291, 331, 336, 357, 363, 408, 429, 467, 513, 545, 555, 584, 642, 660, 674, 692, 745, 757, 810, 816, 853, 878, 925, 936, 949, 960, 987, 988, 990, 1007, 1031, 1056, 1067, 1071, 1093, 1121, 1134, 1135, 1171, 1205, 1231, 1236, 1255, 1266, 1274, 1290, 1301, 1322, 1337, 1348, 1371, 1389, 1402, 1454, 1469, 1478, 1531, 1566, 1569, 1600, 1602, 1772, 3028, 3075, 3091, 3114, 3196, 3208, 3212, 3223, 3854
Zero-point energy: 560 kJ/mol
Entropy at 298.15 K (vibrations below 60 cm^-1 counted as 60): 598.7 J/(mol K)
Rotational constants (GHz): 0.615, 0.177, 0.166

31
O=C(c1cnncn1)[C@@H]([C@H](CO)c1cnncn1)C(F)(F)F
N -2.8782 -2.0668 -3.6716
C 0.1993 0.3587 -0.3937
C -0.0599 -1.2381 1.5159
H 3.0917 1.0833 1.9765
C -0.7816 -1.1693 -2.2512
O -0.2145 -2.2387 0.5209
H 0.4259 -1.6454 2.4060
F 0.4815 1.8621 -2.1805
N -1.6894 -2.6371 -3.8843
O 1.5120 -1.1361 -1.7255
C -0.6485 -2.1928 -3.1940
H -1.0237 -0.8158 1.8045
C -0.0083 2.4283 3.3862
C 0.8251 1.6470 -0.9044
C 2.1632 1.4620 2.3811
H 1.8032 -0.5192 0.7167
H 0.3059 -2.6606 -3.3826
C -2.9540 -1.0873 -2.7790
F 0.4152 2.7082 -0.2041
H -0.8645 0.5592 -0.2768
C 0.8083 -0.1280 0.9345
N 1.1491 2.9260 3.8076
N -1.9541 -0.6006 -2.0335
H -0.8926 2.8615 3.8314
F 2.1583 1.6235 -0.8447
N -0.1889 1.4600 2.4827
H -0.8569 -2.8807 0.8276
C 0.4143 -0.7044 -1.4716
C 0.9254 0.9672 1.9613
N 2.2687 2.4220 3.2897
H -3.9320 -0.6482 -2.6450

O=C(c1cnncn1)[C@@H]1NCCCCc2c1cnc1nncnc21, C15H14N8O

Harmonic vibrations (cm^-1): 22, 36, 41, 67, 75, 115, 130, 140, 151, 187, 201, 230, 261, 284, 299, 322, 347, 363, 388, 415, 420, 458, 479, 482, 498, 509, 556, 597, 609, 626, 658, 670, 715, 725, 734, 755, 779, 791, 829, 850, 857, 882, 887, 916, 942, 947, 964, 965, 975, 989, 993, 1025, 1033, 1063, 1072, 1081, 1102, 1119, 1124, 1132, 1150, 1182, 1201, 1232, 1243, 1258, 1281, 1284, 1289, 1315, 1322, 1323, 1332, 1363, 1368, 1379, 1389, 1410, 1412, 1429, 1464, 1470, 1487, 1493, 1494, 1503, 1508, 1515, 1551, 1562, 1598, 1600, 1638, 1765, 2966, 3030, 3036, 3058, 3077, 3083, 3093, 3100, 3121, 3146, 3208, 3212, 3221, 3528
Zero-point energy: 769 kJ/mol
Entropy at 298.15 K (vibrations below 60 cm^-1 counted as 60): 581.5 J/(mol K)
Rotational constants (GHz): 0.351, 0.185, 0.154

38
O=C(c1cnncn1)[C@@H]1NCCCCc2c1cnc1nncnc21
H 1.2969 -3.3205 1.4076
N 4.6483 1.9400 -0.2718
N 1.2601 2.6860 0.1075
C -3.4105 1.4546 -2.4700
C -0.0072 0.6123 0.1882
C 1.0690 -2.2564 1.4894
H 1.8891 -1.8103 2.0579
H 0.2335 -2.0418 -0.4993
H -4.0626 2.1652 -1.9848
C 2.3743 1.9239 -0.0374
H 5.5457 0.0876 -0.3814
H -1.0642 -2.5630 1.7376
N -2.6972 0.4891 -4.4123
C 2.3546 0.5165 -0.0631
C -2.5197 0.6666 -1.7378
N -1.6860 -0.1317 1.8626
C -1.3650 -0.0138 0.4556
N 3.5435 2.6117 -0.1498
C 1.1117 -0.1745 0.0499
C -0.6285 -0.6898 2.7007
O -3.2010 1.5248 0.3470
H -0.7546 2.6405 0.3567
N -3.4930 1.3600 -3.7915
H -2.0045 0.7621 2.2164
N -1.7263 -0.2018 -2.3462
C -1.8637 -0.2393 -3.6762
C -0.2314 -2.1129 2.2835
H 1.9887 -2.0268 -0.4319
N 3.5161 -0.1677 -0.1872
H -0.1119 -2.7073 3.1902
C 4.5883 0.5787 -0.2819
C -2.4437 0.7871 -0.2408
H 0.2711 -0.0597 2.7302
H -1.3696 -1.0047 0.0040
H -1.2388 -0.9312 -4.2222
C 0.1332 2.0302 0.2215
H -1.0339 -0.7098 3.7109
C 1.0894 -1.6742 0.0680